Heats of reaction, computed (isolated molecules, 298.15 K, ±0.6 kcal/mol)

reaction: type, reaction enthalpy (kcal/mol)
- COCC(O)CN(C)C + C (methane) -> CCOC + CN(C)CCO: exchange of groups with methane, 6.1
- COCC(O)CN(C)C + C (methane) -> CC(O)CN(C)C + COC (dimethyl ether): exchange of groups with methane, 4.6
- COCC(O)CN(C)C -> COC=CCN(C)C + O (water): loss of water, 8.6
- COCC(O)CN(C)C -> COCC(=O)CN(C)C + [H][H] (hydrogen): loss of hydrogen from the alcohol, 19.3